## Computed conformers (gas phase, atoms numbered as in the SMILES, hydrogens last, ±0.1 kcal/mol)

### C=C[C@@H](O/C=C/N(C)C)C(=C)C

| conformer | shape | ΔE (kcal/mol) |
| --- | --- | --- |
| 1 | C1-C2-C3-O4 -4°; C2-C3-O4-C5 -169°; C3-O4-C5-C6 4°; C5-C6-N7-C8 5°; C2-C3-C10-C11 97° | 0.00 |
| 2 | C1-C2-C3-O4 -3°; C2-C3-O4-C5 -172°; C3-O4-C5-C6 144°; C5-C6-N7-C8 -137°; C2-C3-C10-C11 110° | 0.24 |
| 3 | C1-C2-C3-O4 -4°; C2-C3-O4-C5 -165°; C3-O4-C5-C6 -8°; C5-C6-N7-C8 -138°; C2-C3-C10-C11 95° | 0.28 |
| 4 | C1-C2-C3-O4 -143°; C2-C3-O4-C5 -167°; C3-O4-C5-C6 4°; C5-C6-N7-C8 136°; C2-C3-C10-C11 100° | 0.46 |

### C=C[C@@H](O/C=C\N(C)C)C(=C)C

| conformer | shape | ΔE (kcal/mol) |
| --- | --- | --- |
| 1 | C1-C2-C3-O4 -2°; C2-C3-O4-C5 -173°; C3-O4-C5-C6 -162°; C5-C6-N7-C8 155°; C2-C3-C10-C11 108° | 0.00 |
| 2 | C1-C2-C3-O4 -2°; C2-C3-O4-C5 -171°; C3-O4-C5-C6 163°; C5-C6-N7-C8 -152°; C2-C3-C10-C11 107° | 0.22 |
| 3 | C1-C2-C3-O4 -144°; C2-C3-O4-C5 -168°; C3-O4-C5-C6 -167°; C5-C6-N7-C8 34°; C2-C3-C10-C11 107° | 0.51 |
| 4 | C1-C2-C3-O4 125°; C2-C3-O4-C5 -175°; C3-O4-C5-C6 -141°; C5-C6-N7-C8 -178°; C2-C3-C10-C11 108° | 0.94 |
| 5 | C1-C2-C3-O4 -9°; C2-C3-O4-C5 -77°; C3-O4-C5-C6 -155°; C5-C6-N7-C8 -156°; C2-C3-C10-C11 110° | 1.33 |

### COC(=O)[C@@H]1CO[C@@H](C(F)(F)F)C1

| conformer | shape | ΔE (kcal/mol) |
| --- | --- | --- |
| 1 | C1-O2-C3-O4 -2°; O2-C3-C5-C6 -72°; O7-C8-C9-F10 179° | 0.00 |
| 2 | C1-O2-C3-O4 0°; O2-C3-C5-C6 -79°; O7-C8-C9-F10 -175° | 0.81 |
| 3 | C1-O2-C3-O4 0°; O2-C3-C5-C6 178°; O7-C8-C9-F10 -176° | 1.36 |
| 4 | C1-O2-C3-O4 1°; O2-C3-C5-C6 -163°; O7-C8-C9-F10 -180° | 2.07 |
| 5 | C1-O2-C3-O4 0°; O2-C3-C5-C6 57°; O7-C8-C9-F10 -58° | 2.24 |

### COC(O)(CCC(=O)O)OC

| conformer | shape | ΔE (kcal/mol) |
| --- | --- | --- |
| 1 | C1-O2-C3-O4 59°; O2-C3-O4-H15 81°; O2-C3-C5-C6 -38°; C3-C5-C6-C7 -69°; C5-C6-C7-O8 8°; hydrogen bond O4-H···O8 1.82 Å | 0.00 |
| 2 | C1-O2-C3-O4 168°; O2-C3-O4-H15 -19°; O2-C3-C5-C6 -57°; C3-C5-C6-C7 79°; C5-C6-C7-O8 36° | 0.59 |
| 3 | C1-O2-C3-O4 55°; O2-C3-O4-H15 -111°; O2-C3-C5-C6 -66°; C3-C5-C6-C7 -180°; C5-C6-C7-O8 0° | 1.00 |
| 4 | C1-O2-C3-O4 -63°; O2-C3-O4-H15 -72°; O2-C3-C5-C6 173°; C3-C5-C6-C7 -79°; C5-C6-C7-O8 -36° | 1.94 |
| 5 | C1-O2-C3-O4 -168°; O2-C3-O4-H15 4°; O2-C3-C5-C6 64°; C3-C5-C6-C7 -64°; C5-C6-C7-O8 127° | 2.01 |

### COC(=O)[C@@H]1NC(=O)[C@@H]1Br

| conformer | shape | ΔE (kcal/mol) |
| --- | --- | --- |
| 1 | C1-O2-C3-O4 4°; O2-C3-C5-N6 -176° | 0.00 |
| 2 | C1-O2-C3-O4 -4°; O2-C3-C5-N6 14° | 0.85 |
| 3 | C1-O2-C3-O4 -179°; O2-C3-C5-N6 -176° | 7.73 |

### COC(=O)[C@@H]1NC(=O)[C@H]1Br

| conformer | shape | ΔE (kcal/mol) |
| --- | --- | --- |
| 1 | C1-O2-C3-O4 0°; O2-C3-C5-N6 178° | 0.00 |
| 2 | C1-O2-C3-O4 0°; O2-C3-C5-N6 -17° | 1.20 |